Calculated forces (±9 meV/Å), one bond to hydrogen stretched or pressed. Atoms in the order of the SMILES, hydrogens last

| molecule | bond | relaxed length (Å) | length (Å) | force on H, away from its neighbour (meV/Å) | energy above the relaxed shape (meV) |
| --- | --- | --- | --- | --- | --- |
| COc1ccc(C[C@@H](N)CO)cc1 | C1–H16 | 1.091 | 1.309 | -3832 | 514 |
| CO[SiH2]c1ccccc1 | C5–H15 | 1.083 | 1.300 | -4107 | 545 |
| CC#CCC(=O)Oc1ccccc1 | C10–H20 | 1.080 | 1.296 | -4195 | 554 |
| COCc1ccn[nH]1 | C1–H11 | 1.093 | 0.962 | 6251 | 359 |